Calculated electron affinities of radicals (isolated molecules, 298.15 K, from a machine-learned potential, ±2 kJ/mol):

{"radical": "COc1ccc(C[CH]S(C)=O)cc1", "anion": "COc1ccc(C[CH-]S(C)=O)cc1", "electron_affinity_kj_per_mol": 156.8}
{"radical": "[CH2]S(=O)CCc1ccc(OC)cc1", "anion": "[CH2-]S(=O)CCc1ccc(OC)cc1", "electron_affinity_kj_per_mol": 177.7}
{"radical": "[CH2]S(=O)CCC(F)F", "anion": "[CH2-]S(=O)CCC(F)F", "electron_affinity_kj_per_mol": 202.3}
{"radical": "CS(=O)[CH]CC(F)F", "anion": "CS(=O)[CH-]CC(F)F", "electron_affinity_kj_per_mol": 191.1}